Calculated conformers (gas phase, atoms numbered as in the SMILES, hydrogens last, ±0.4 kJ/mol):

C#C/C=C/C=C/c1ccc([N+](=O)[O-])cc1:

conformer: shape | relative energy (kJ/mol)
1: C3-C4-C5-C6 -179°; C5-C6-C7-C8 180°; C9-C10-N11-O12 1° | 0.00
2: C3-C4-C5-C6 -29°; C5-C6-C7-C8 167°; C9-C10-N11-O12 179° | 14.07

C#C/C=C\C=C\c1ccc([N+](=O)[O-])cc1:

1: C3-C4-C5-C6 180°; C5-C6-C7-C8 180°; C9-C10-N11-O12 180° | 0.00
2: C3-C4-C5-C6 -13°; C5-C6-C7-C8 -13°; C9-C10-N11-O12 -179° | 15.48

O/C(=C/c1cccs1)COc1ccccc1:

1: H17-O1-C2-C3 -164°; C2-C3-C4-C5 42°; O1-C2-C9-O10 -38°; C2-C9-O10-C11 -78°; C9-O10-C11-C12 2° | 0.00
2: H17-O1-C2-C3 165°; C2-C3-C4-C5 -39°; O1-C2-C9-O10 36°; C2-C9-O10-C11 78°; C9-O10-C11-C12 -3° | 0.09
3: H17-O1-C2-C3 -167°; C2-C3-C4-C5 -163°; O1-C2-C9-O10 -34°; C2-C9-O10-C11 -78°; C9-O10-C11-C12 -176° | 1.68
4: H17-O1-C2-C3 169°; C2-C3-C4-C5 165°; O1-C2-C9-O10 22°; C2-C9-O10-C11 -177°; C9-O10-C11-C12 175° | 3.49
5: H17-O1-C2-C3 164°; C2-C3-C4-C5 -37°; O1-C2-C9-O10 33°; C2-C9-O10-C11 -176°; C9-O10-C11-C12 176° | 3.53

O=C(Nc1ccccc1)N1CC[C@H](OC(F)(F)F)C1:

1: O1-C2-N3-C4 2°; C2-N3-C4-C5 9°; O1-C2-N10-C11 -170°; C12-C13-O14-C15 100°; C13-O14-C15-F16 -177° | 0.00
2: O1-C2-N3-C4 1°; C2-N3-C4-C5 -174°; O1-C2-N10-C11 -172°; C12-C13-O14-C15 150°; C13-O14-C15-F16 177° | 0.11
3: O1-C2-N3-C4 0°; C2-N3-C4-C5 0°; O1-C2-N10-C11 -2°; C12-C13-O14-C15 150°; C13-O14-C15-F16 57° | 1.53
4: O1-C2-N3-C4 -1°; C2-N3-C4-C5 1°; O1-C2-N10-C11 1°; C12-C13-O14-C15 160°; C13-O14-C15-F16 57° | 2.62
5: O1-C2-N3-C4 -3°; C2-N3-C4-C5 6°; O1-C2-N10-C11 -176°; C12-C13-O14-C15 90°; C13-O14-C15-F16 -177° | 4.00

COC1=C[C@H]1CN:

1: C1-O2-C3-C4 0°; C4-C5-C6-N7 148°; C5-C6-N7-H15 63° | 0.00
2: C1-O2-C3-C4 0°; C4-C5-C6-N7 -87°; C5-C6-N7-H15 -178° | 0.47
3: C1-O2-C3-C4 0°; C4-C5-C6-N7 -81°; C5-C6-N7-H15 -58° | 4.09

C=C[C@H](S)OC/C=C\CN:

1: C1-C2-C3-S4 122°; C2-C3-S4-H15 -52°; C2-C3-O5-C6 -169°; C3-O5-C6-C7 67°; O5-C6-C7-C8 -117° | 0.00
2: C1-C2-C3-S4 122°; C2-C3-S4-H15 -53°; C2-C3-O5-C6 -169°; C3-O5-C6-C7 68°; O5-C6-C7-C8 -116° | 4.97
3: C1-C2-C3-S4 -109°; C2-C3-S4-H15 -52°; C2-C3-O5-C6 -167°; C3-O5-C6-C7 -178°; O5-C6-C7-C8 -131° | 8.96
4: C1-C2-C3-S4 -118°; C2-C3-S4-H15 -179°; C2-C3-O5-C6 -76°; C3-O5-C6-C7 -74°; O5-C6-C7-C8 115° | 10.52
5: C1-C2-C3-S4 -19°; C2-C3-S4-H15 -54°; C2-C3-O5-C6 -162°; C3-O5-C6-C7 -176°; O5-C6-C7-C8 -115° | 11.28